# Computed effects of one substituent (isolated molecules, 298.15 K, from a machine-learned potential, ±0.02 eV)

## Bond dissociation enthalpy

substituent	molecule	product	bond dissociation enthalpy (eV)
carboxy	CCC(=O)OCC(=O)O	CCC(=O)O[CH]C(=O)O + [H]	4.060
cyclopropyl	CCC(=O)OCC1CC1	CCC(=O)O[CH]C1CC1 + [H]	4.204
bromo	CCC(=O)OCBr	CCC(=O)O[CH]Br + [H]	4.227
ethyl	CCCOC(=O)CC	CC[CH]OC(=O)CC + [H]	4.255
aminomethyl	CCC(=O)OCCN	CCC(=O)O[CH]CN + [H]	4.301
acetamido	CCC(=O)OCNC(C)=O	CCC(=O)O[CH]NC(C)=O + [H]	4.303
nitro	CCC(=O)OC[N+](=O)[O-]	CCC(=O)O[CH][N+](=O)[O-] + [H]	4.312
trifluoromethyl	CCC(=O)OCC(F)(F)F	CCC(=O)O[CH]C(F)(F)F + [H]	4.323

## Proton affinity

substituent	molecule	product	proton affinity (eV)
methylsulfonyl	CC(=O)OCC(O)CS(C)(=O)=O	CC(=O)OCC([OH2+])CS(C)(=O)=O	9.071
formyl	CC(=O)OCC(O)CC=O	CC(=O)OCC([OH2+])CC=O	9.127
carboxy	CC(=O)OCC(O)CC(=O)O	CC(=O)OCC([OH2+])CC(=O)O	9.201
acetyl	CC(=O)CC(O)COC(C)=O	CC(=O)CC([OH2+])COC(C)=O	9.275
methoxycarbonyl	COC(=O)CC(O)COC(C)=O	COC(=O)CC([OH2+])COC(C)=O	9.328
acetoxy	CC(=O)OCC(O)COC(C)=O	CC(=O)OCC([OH2+])COC(C)=O	9.394
hydroxymethyl	CC(=O)OCC(O)CCO	CC(=O)OCC([OH2+])CCO	9.447
dimethoxyphosphoryl	COP(=O)(CC(O)COC(C)=O)OC	COP(=O)(CC([OH2+])COC(C)=O)OC	9.557

substituent	molecule	product	proton affinity (eV)
cyano	COS(=O)(=O)c1cccc(C#N)c1	COS(=O)(=[OH+])c1cccc(C#N)c1	8.127
methylsulfonyl	COS(=O)(=O)c1cccc(S(C)(=O)=O)c1	COS(=O)(=[OH+])c1cccc(S(C)(=O)=O)c1	8.192
fluoro	COS(=O)(=O)c1cccc(F)c1	COS(=O)(=[OH+])c1cccc(F)c1	8.314
dihydroxyboryl	COS(=O)(=O)c1cccc(B(O)O)c1	COS(=O)(=[OH+])c1cccc(B(O)O)c1	8.391
H	COS(=O)(=O)c1ccccc1	COS(=O)(=[OH+])c1ccccc1	8.416
silyl	COS(=O)(=O)c1cccc([SiH3])c1	COS(=O)(=[OH+])c1cccc([SiH3])c1	8.416
acetoxy	COS(=O)(=O)c1cccc(OC(C)=O)c1	COS(=O)(=[OH+])c1cccc(OC(C)=O)c1	8.447
isopropenyl	C=C(C)c1cccc(S(=O)(=O)OC)c1	C=C(C)c1cccc(S(=O)(=[OH+])OC)c1	8.485